Electron affinities of radicals (calculated, isolated molecules, 298.15 K, ±0.6 kcal/mol)

radical: anion | electron affinity (kcal/mol)
[CH2]C(=O)N1CCCCC1=O: [CH2-]C(=O)N1CCCCC1=O | 44.0
CC(=O)N1CCC[CH]C1=O: CC(=O)N1CCC[CH-]C1=O | 46.2
[CH2]C(=O)NC1CCN(C#N)C(=O)C1: [CH2-]C(=O)NC1CCN(C#N)C(=O)C1 | 50.7
CC(=O)[N]C1CCN(C#N)C(=O)C1: CC(=O)[N-]C1CCN(C#N)C(=O)C1 | 81.1
CC(=O)NC1[CH]C(=O)N(C#N)CC1: CC(=O)NC1[CH-]C(=O)N(C#N)CC1 | 63.2
[CH2]C(=O)NC1CCN(C(C)(C)C)C(=O)C1: [CH2-]C(=O)NC1CCN(C(C)(C)C)C(=O)C1 | 41.6
CC(=O)[N]C1CCN(C(C)(C)C)C(=O)C1: CC(=O)[N-]C1CCN(C(C)(C)C)C(=O)C1 | 70.5
CC(=O)NC1[CH]C(=O)N(C(C)(C)C)CC1: CC(=O)NC1[CH-]C(=O)N(C(C)(C)C)CC1 | 45.3
[CH2]C(=O)NC1CCN(C(C)=O)C(=O)C1: [CH2-]C(=O)NC1CCN(C(C)=O)C(=O)C1 | 46.9
CC(=O)[N]C1CCN(C(C)=O)C(=O)C1: CC(=O)[N-]C1CCN(C(C)=O)C(=O)C1 | 74.8
[CH2]C(=O)N1CCC(NC(C)=O)CC1=O: [CH2-]C(=O)N1CCC(NC(C)=O)CC1=O | 52.9
CC(=O)NC1[CH]C(=O)N(C(C)=O)CC1: CC(=O)NC1[CH-]C(=O)N(C(C)=O)CC1 | 58.5